# Bond dissociation enthalpies of CCC1CCC(Cl)CC1 (calculated, isolated molecules, 298.15 K, ±0.02 eV)

bond	radicals formed	bond dissociation enthalpy (eV)
C-C	[CH3] (methyl radical) + [CH2]C1CCC(Cl)CC1	3.871
C-C	[CH2]C (ethyl radical) + ClC1CC[CH]CC1	3.818
C-Cl	CCC1CC[CH]CC1 + [Cl] (chlorine atom)	3.749
C-H	[CH2]CC1CCC(Cl)CC1 + [H] (hydrogen atom)	4.377
C-H	C[CH]C1CCC(Cl)CC1 + [H] (hydrogen atom)	4.280
C-H	CC[C]1CCC(Cl)CC1 + [H] (hydrogen atom)	4.232
C-H	CCC1[CH]CC(Cl)CC1 + [H] (hydrogen atom)	4.294
C-H	CCC1C[CH]C(Cl)CC1 + [H] (hydrogen atom)	4.258
C-H	CCC1CC[C](Cl)CC1 + [H] (hydrogen atom)	4.192